# Conformers, computed (isolated molecules, atoms numbered as in the SMILES, hydrogens last, ±0.004 eV)

## C=CC/C=C/C=C\C=C/C

| conformer | shape | energy above the lowest (eV) |
| --- | --- | --- |
| 1 | C1-C2-C3-C4 -116°; C2-C3-C4-C5 -117°; C4-C5-C6-C7 179°; C6-C7-C8-C9 -180° | 0.000 |
| 2 | C1-C2-C3-C4 -117°; C2-C3-C4-C5 11°; C4-C5-C6-C7 179°; C6-C7-C8-C9 -179° | 0.007 |
| 3 | C1-C2-C3-C4 10°; C2-C3-C4-C5 -116°; C4-C5-C6-C7 -179°; C6-C7-C8-C9 -179° | 0.007 |
| 4 | C1-C2-C3-C4 -117°; C2-C3-C4-C5 -119°; C4-C5-C6-C7 -177°; C6-C7-C8-C9 54° | 0.092 |
| 5 | C1-C2-C3-C4 -117°; C2-C3-C4-C5 -115°; C4-C5-C6-C7 177°; C6-C7-C8-C9 -54° | 0.094 |

## C=CC/C=C/C=C\C=C\C

| conformer | shape | energy above the lowest (eV) |
| --- | --- | --- |
| 1 | C1-C2-C3-C4 -116°; C2-C3-C4-C5 -117°; C4-C5-C6-C7 180°; C6-C7-C8-C9 180° | 0.000 |
| 2 | C1-C2-C3-C4 -9°; C2-C3-C4-C5 116°; C4-C5-C6-C7 180°; C6-C7-C8-C9 179° | 0.007 |
| 3 | C1-C2-C3-C4 -118°; C2-C3-C4-C5 11°; C4-C5-C6-C7 180°; C6-C7-C8-C9 -180° | 0.007 |
| 4 | C1-C2-C3-C4 -117°; C2-C3-C4-C5 -117°; C4-C5-C6-C7 41°; C6-C7-C8-C9 -175° | 0.139 |